Computed positions (Å) and forces (eV/Å, ±0.009), distorted molecules. Atoms in the order of the SMILES, hydrogens last

**c1csc(-c2ccc([C@@H]3CO3)cc2)c1**

Energy above the relaxed shape: 0.243 eV

C1: at (-1.555, 1.952, -3.723); force (0.594, 2.168, -0.225)
C2: at (-2.152, 0.811, -4.099); force (-0.996, -1.275, -0.912)
S3: at (-1.878, -0.484, -3.009); force (0.634, 0.762, 0.495)
C4: at (-0.886, 0.547, -1.991); force (-0.145, 1.102, -0.753)
C5: at (-0.255, 0.053, -0.777); force (-0.177, 0.437, 0.124)
C6: at (0.145, -1.259, -0.626); force (-0.028, -0.011, -0.160)
C7: at (0.744, -1.677, 0.550); force (0.148, -1.394, -0.638)
C8: at (0.960, -0.818, 1.590); force (0.173, 1.013, -0.077)
C9: at (1.614, -1.302, 2.805); force (0.347, -0.985, 1.535)
C10: at (0.995, -1.075, 4.145); force (1.071, 0.178, -1.038)
O11: at (2.187, -0.369, 3.717); force (-0.615, 0.150, -0.055)
C12: at (0.576, 0.527, 1.435); force (0.423, -0.598, 1.347)
C13: at (-0.036, 0.939, 0.285); force (-0.044, 0.156, -0.043)
C14: at (-0.813, 1.856, -2.503); force (-1.036, -2.426, -0.471)
H15: at (-1.620, 2.890, -4.327); force (0.052, -0.978, 0.654)
H16: at (-2.771, 0.609, -4.983); force (0.408, 0.292, 0.522)
H17: at (0.023, -1.931, -1.455); force (-0.031, -0.296, -0.117)
H18: at (1.064, -2.723, 0.610); force (-0.074, 0.396, 0.128)
H19: at (2.223, -2.220, 2.732); force (-0.418, 0.484, -0.262)
H20: at (1.174, -1.754, 4.954); force (-0.076, -0.289, 0.203)
H21: at (0.101, -0.487, 4.148); force (-0.335, 0.294, 0.189)
H22: at (0.753, 1.187, 2.294); force (-0.094, -0.062, -0.568)
H23: at (-0.356, 1.957, 0.228); force (-0.196, 0.399, -0.234)
H24: at (-0.258, 2.646, -2.069); force (0.412, 0.482, 0.358)

Bond to hydrogen, length, relaxed length, force on H away from its neighbour:
C1–H15 1.118 1.078 -1.177
C2–H16 1.098 1.077 -0.704
C6–H17 1.074 1.082 0.279
C7–H18 1.095 1.082 -0.393
C9–H19 1.104 1.083 -0.616
C10–H20 1.071 1.082 0.324
C10–H21 1.070 1.083 0.442
C12–H22 1.098 1.082 -0.497
C13–H23 1.069 1.082 0.451
C14–H24 1.059 1.079 0.723

**C=C/C=C(/C(N)=O)C(F)(F)F**

Energy above the relaxed shape: 2.972 eV

C1: at (-1.328, -2.356, -2.004); force (2.322, 2.479, -0.230)
C2: at (-0.299, -1.690, -1.296); force (-1.451, -1.071, 0.686)
C3: at (-0.644, -0.389, -0.544); force (-0.231, -3.363, -3.235)
C4: at (0.159, 0.376, 0.148); force (2.269, 0.710, 4.190)
C5: at (-0.445, 1.601, 0.876); force (-6.664, -5.605, -6.975)
N6: at (0.178, 2.276, 1.650); force (8.918, 8.812, 7.162)
O7: at (-1.646, 1.845, 0.672); force (0.052, -0.357, -0.407)
C8: at (1.632, -0.001, 0.766); force (-4.552, -0.403, 0.606)
F9: at (2.085, -1.175, 0.326); force (0.531, 1.251, 0.717)
F10: at (1.600, -0.031, 2.238); force (0.383, -0.199, -3.608)
F11: at (2.338, 1.041, 0.415); force (2.119, -0.094, 0.120)
H12: at (-2.226, -1.711, -2.273); force (0.952, -1.378, 0.515)
H13: at (-1.024, -3.223, -2.644); force (-0.745, 0.726, 0.897)
H14: at (0.682, -2.222, -1.091); force (-1.411, 0.856, -0.471)
H15: at (-1.660, -0.120, -0.829); force (0.258, 0.671, 0.608)
H16: at (1.330, 2.252, 1.668); force (-4.375, 0.247, 0.206)
H17: at (-0.315, 3.245, 1.940); force (1.626, -3.282, -0.780)

Bond to hydrogen, length, relaxed length, force on H away from its neighbour:
C1–H12 1.138 1.082 -1.654
C1–H13 1.120 1.079 -1.277
C2–H14 1.135 1.077 -1.706
C3–H15 1.089 1.085 -0.234
N6–H16 1.152 1.000 -4.375
N6–H17 1.125 1.004 -3.740